Proton affinities (computed, gas phase, 298.15 K, ±2 kJ/mol)

**NNc1nc(CO)ns1**

ion formed	atom	proton affinity (kJ/mol)
NNc1nc(CO)[nH+]s1	N	942
NNc1[nH+]c(CO)ns1	N	931
[NH3+]Nc1nc(CO)ns1	N	842
N[NH2+]c1nc(CO)ns1	N	795

**N#CC(N)C(=O)OCF**

ion formed	atom	proton affinity (kJ/mol)
N#CC([NH3+])C(=O)OCF	N	832
N#CC(N)C(=[OH+])OCF	O	793
[NH+]#CC(N)C(=O)OCF	N	778

**CC=CC(=O)CC#N**

ion formed	atom	proton affinity (kJ/mol)
CC=CC(=[OH+])CC#N	O	817
CC=CC(=O)CC#[NH+]	N	803